# Conformers (computed, isolated molecules, atoms numbered as in the SMILES, hydrogens last, ±0.004 eV)

## CSc1c(C(=O)c2cnn[nH]2)ccc2ccccc12

conformer  shape                                                    energy above the lowest (eV)
1          C1-S2-C3-C4 113°; C3-C4-C5-O6 112°; C4-C5-C7-C8 -12°     0.000
2          C1-S2-C3-C4 86°; C3-C4-C5-O6 -99°; C4-C5-C7-C8 1°        0.004
3          C1-S2-C3-C4 -81°; C3-C4-C5-O6 103°; C4-C5-C7-C8 -177°    0.082
4          C1-S2-C3-C4 -115°; C3-C4-C5-O6 -111°; C4-C5-C7-C8 -172°  0.109

## CC(=O)NCC(=O)/C=C(/N)O

conformer  shape                                                                                                                          energy above the lowest (eV)
1          C1-C2-N4-C5 180°; C2-N4-C5-C6 -178°; N4-C5-C6-O7 0°; C5-C6-C8-C9 180°; C8-C9-N10-H19 -172°; hydrogen bond O11-H···O7 1.56 Å    0.000
2          C1-C2-N4-C5 179°; C2-N4-C5-C6 -179°; N4-C5-C6-O7 1°; C5-C6-C8-C9 180°; C8-C9-N10-H19 171°; hydrogen bond O11-H···O7 1.57 Å     0.013
3          C1-C2-N4-C5 -178°; C2-N4-C5-C6 97°; N4-C5-C6-O7 158°; C5-C6-C8-C9 -178°; C8-C9-N10-H19 -167°; hydrogen bond O11-H···O7 1.51 Å  0.095

## CC(=O)NCC(=O)/C=C(\N)O

conformer  shape                                                                                                                           energy above the lowest (eV)
1          C1-C2-N4-C5 179°; C2-N4-C5-C6 180°; N4-C5-C6-O7 1°; C5-C6-C8-C9 -180°; C8-C9-N10-H19 -1°; hydrogen bond N10-H···O7 1.88 Å       0.000
2          C1-C2-N4-C5 178°; C2-N4-C5-C6 -93°; N4-C5-C6-O7 -108°; C5-C6-C8-C9 -179°; C8-C9-N10-H19 -177°; hydrogen bond N10-H···O7 1.87 Å  0.086
3          C1-C2-N4-C5 -180°; C2-N4-C5-C6 179°; N4-C5-C6-O7 -1°; C5-C6-C8-C9 -177°; C8-C9-N10-H19 150°; hydrogen bond N10-H···O7 1.87 Å    0.140

## C=C/C=C(/C(=O)S)c1ccc(C#N)cc1

conformer  shape                                                                     energy above the lowest (eV)
1          C1-C2-C3-C4 -180°; C3-C4-C5-O6 0°; C4-C5-S7-H20 180°; C3-C4-C8-C9 -90°    0.000
2          C1-C2-C3-C4 -178°; C3-C4-C5-O6 175°; C4-C5-S7-H20 -180°; C3-C4-C8-C9 57°  0.016
3          C1-C2-C3-C4 -179°; C3-C4-C5-O6 13°; C4-C5-S7-H20 1°; C3-C4-C8-C9 69°      0.069
4          C1-C2-C3-C4 179°; C3-C4-C5-O6 -141°; C4-C5-S7-H20 11°; C3-C4-C8-C9 121°   0.121

## CS[C@@H]1CC[C@@H](C2CCC2)C1

conformer  shape                                 energy above the lowest (eV)
1          C1-S2-C3-C4 -171°; C5-C6-C7-C8 -174°  0.000
2          C1-S2-C3-C4 -66°; C5-C6-C7-C8 -173°   0.021
3          C1-S2-C3-C4 -66°; C5-C6-C7-C8 -171°   0.021
4          C1-S2-C3-C4 -70°; C5-C6-C7-C8 -176°   0.023
5          C1-S2-C3-C4 -178°; C5-C6-C7-C8 -67°   0.026

## CS[C@@H]1CC[C@H](C2CCC2)C1

conformer  shape                               energy above the lowest (eV)
1          C1-S2-C3-C4 -67°; C5-C6-C7-C8 175°  0.000
2          C1-S2-C3-C4 180°; C5-C6-C7-C8 176°  0.005
3          C1-S2-C3-C4 56°; C5-C6-C7-C8 173°   0.017
4          C1-S2-C3-C4 -67°; C5-C6-C7-C8 57°   0.023
5          C1-S2-C3-C4 56°; C5-C6-C7-C8 176°   0.029